Computed reaction energies (gas phase, 298.15 K, from a machine-learned potential, ±3 kJ/mol)

| reaction | type | ΔH (kJ/mol) |
| --- | --- | --- |
| O=S1CNCC2CCNC21 + O (water) = C1CC2CNCSC2N1 + OO (hydrogen peroxide) | reverse of the oxidation of the sulfur atom with hydrogen peroxide | 217 |
| C=CCS(=O)(=O)NC(Cl)C(F)(F)F + Cl (hydrogen chloride) = C=CCS(=O)(=O)NCC(F)(F)F + ClCl (chlorine) | reverse of the chlorination of a saturated carbon | 104 |